**Conformers of C(=C\[C@@H]1CSCS1)/c1nnno1 (computed, gas phase, atoms numbered as in the SMILES, hydrogens last, ±0.1 kcal/mol)**

conformer: shape | relative energy (kcal/mol)
1: C1-C2-C3-C4 -127°; C2-C1-C8-N9 180° | 0.00
2: C1-C2-C3-C4 131°; C2-C1-C8-N9 178° | 0.64
3: C1-C2-C3-C4 -130°; C2-C1-C8-N9 0° | 0.98
4: C1-C2-C3-C4 111°; C2-C1-C8-N9 179° | 1.37
5: C1-C2-C3-C4 -1°; C2-C1-C8-N9 179° | 1.98